Computed positions (Å), displacements from the relaxed shape (Å), forces (eV/Å, ±0.009) and work on the way back, half of force times distance (eV), a distorted molecule. Atoms in the order of the SMILES, hydrogens last

NCCC(=O)O/N=C/c1ccco1

atom x y z dx dy dz Fx Fy Fz work
N1 1.93 2.50 2.89 0.03 -0.02 -0.09 -5.10 1.77 4.51 0.30
C2 1.36 1.19 3.08 0.00 0.01 -0.08 1.14 -1.08 1.99 0.09
C3 0.80 0.65 1.81 -0.06 0.02 -0.03 2.37 0.65 0.05 0.07
C4 1.99 0.37 0.94 -0.01 -0.01 0.05 -2.21 0.06 -3.51 0.08
O5 3.13 0.61 1.05 -0.02 0.03 -0.07 2.02 0.32 1.46 0.07
O6 1.68 -0.08 -0.37 -0.02 0.03 -0.01 -1.05 -0.18 0.85 0.00
N7 0.27 -0.29 -0.56 -0.06 0.03 0.02 1.09 -0.39 0.23 0.04
C8 0.11 -0.86 -1.70 -0.06 -0.06 0.06 4.53 1.55 -1.44 0.23
C9 -1.15 -1.01 -2.22 0.01 0.08 0.02 -4.14 -1.47 -1.64 0.10
C10 -2.42 -0.93 -1.65 -0.01 0.04 0.06 1.85 -2.45 -7.12 0.27
C11 -3.32 -1.43 -2.69 -0.01 0.01 0.02 0.11 -0.19 0.21 0.00
C12 -2.56 -1.82 -3.76 -0.02 -0.01 0.00 1.16 1.66 2.61 0.02
O13 -1.22 -1.54 -3.53 0.00 0.07 -0.03 -1.00 0.17 1.78 0.02
H14 2.76 2.45 2.54 -0.04 0.00 0.03 5.69 -0.48 -2.76 0.16
H15 2.09 2.94 3.85 0.02 -0.01 -0.03 -0.49 -0.71 -1.82 -0.03
H16 0.58 1.22 3.79 0.08 -0.03 -0.05 -1.01 0.52 0.66 0.06
H17 2.09 0.48 3.62 0.02 0.01 0.02 -0.70 0.59 -1.28 0.02
H18 0.13 1.35 1.36 -0.03 0.03 -0.01 -0.19 0.14 -0.35 -0.01
H19 0.34 -0.28 1.95 0.02 0.03 -0.02 -1.21 -1.55 0.37 0.04
H20 1.03 -0.94 -2.47 0.02 0.04 -0.05 -1.93 -0.22 1.90 0.07
H21 -2.62 -0.58 -0.77 0.02 0.01 -0.04 -1.19 1.81 4.76 0.10
H22 -4.41 -1.54 -2.64 -0.03 -0.05 0.01 0.80 0.12 0.04 0.01
H23 -2.74 -2.24 -4.69 0.02 -0.02 0.04 -0.52 -0.63 -1.50 0.03

Sum of the work: 1.71 eV. Energy above the relaxed shape: 1.67 eV